Computed geometry and vibrations (isolated molecules, Å, at the energy minimum):

**C1CN[C@H]2N[C@H]3CSN[C@H]3[C@H]2C1, C8H15N3S**

27
C1CN[C@H]2N[C@H]3CSN[C@H]3[C@H]2C1
C 1.0404 2.5440 1.7079
H -2.0222 -0.1807 -2.0588
H 1.2881 0.9314 -0.7527
C -0.4881 1.4675 0.0510
H 0.5100 -3.2953 -0.6218
N 0.6912 1.7567 -0.7669
C -0.0418 -0.7933 0.6923
H 1.2457 -2.3747 -1.9346
N 0.5138 0.1083 1.6912
H 0.3779 -0.2354 2.6285
H -2.0026 -0.0124 0.2932
C -0.0300 1.4652 1.5206
C 0.5425 -2.3105 -1.1043
H 1.8952 2.1378 2.2431
H -0.2897 0.0451 -2.1947
H -1.2339 2.2409 -0.1332
H -0.8769 1.6518 2.1879
H 0.6566 3.4163 2.2325
N 1.0182 -1.2624 -0.1950
C -1.0659 -0.4448 -1.6080
H -1.6190 -2.4254 -1.0032
H -0.9834 -2.3565 -2.6327
H 1.7996 -1.5839 0.3604
H -0.5578 -1.6335 1.1798
S 1.4980 3.0508 0.0053
C -1.0093 0.0475 -0.1597
C -0.8567 -1.9545 -1.6282

Harmonic vibrations (cm^-1): 62, 89, 160, 190, 232, 272, 329, 375, 410, 421, 499, 520, 592, 603, 624, 706, 736, 790, 796, 816, 852, 870, 889, 905, 920, 949, 970, 998, 1023, 1049, 1055, 1079, 1101, 1111, 1139, 1149, 1158, 1187, 1201, 1224, 1241, 1267, 1278, 1293, 1302, 1326, 1342, 1344, 1346, 1372, 1387, 1401, 1409, 1440, 1460, 1474, 1484, 1504, 1509, 1526, 2942, 2977, 3016, 3035, 3038, 3060, 3068, 3072, 3080, 3096, 3110, 3131, 3437, 3538, 3586
Zero-point energy: 150.0 kcal/mol
Entropy at 298.15 K (vibrations below 60 cm^-1 counted as 60): 412.7 J/(mol K)
Rotational constants (GHz): 1.737, 0.605, 0.560

**C1CN[C@H]2N[C@H]3CSN[C@@H]3[C@H]2C1, C8H15N3S**

27
C1CN[C@H]2N[C@H]3CSN[C@@H]3[C@H]2C1
H 2.4311 1.0194 1.9565
N -2.4529 -0.7055 -0.2705
C -1.0391 -0.3852 -0.3613
H -1.4197 1.0553 -1.8669
H -0.9922 1.6033 0.3529
C -0.7867 0.1617 -1.7567
C -1.3075 -0.8996 -2.7036
H -0.0209 1.3864 2.4727
H -0.5757 -1.6909 -2.8495
C -0.3958 0.6929 0.4830
H 0.7334 -1.5140 1.9151
C 2.2032 0.0148 1.5863
H 1.2385 1.9410 -0.2543
H 3.0667 -0.6100 1.8117
H 1.1003 -0.5720 3.3532
N 2.0624 0.0873 0.1381
H -0.4904 -1.3274 -0.2613
C 0.9475 -0.5038 2.2747
H -1.6423 -0.5125 -3.6623
C -0.2161 0.4324 1.9749
H -1.1507 0.0479 2.3864
N 0.6283 0.4781 -1.6988
H -2.9831 0.1603 -0.3157
H 1.9562 -0.8381 -0.2583
C 0.9349 0.8914 -0.3122
H 0.9270 1.1611 -2.3770
S -2.7563 -1.5743 -1.7569

Harmonic vibrations (cm^-1): 70, 125, 155, 179, 215, 314, 350, 370, 404, 455, 464, 509, 546, 576, 590, 667, 690, 711, 760, 802, 839, 873, 892, 912, 939, 956, 974, 1011, 1021, 1046, 1070, 1096, 1113, 1137, 1146, 1157, 1174, 1194, 1209, 1225, 1240, 1255, 1273, 1294, 1332, 1343, 1359, 1369, 1374, 1388, 1394, 1404, 1412, 1436, 1444, 1476, 1488, 1496, 1499, 1503, 2945, 3000, 3015, 3018, 3026, 3028, 3036, 3074, 3076, 3080, 3091, 3140, 3462, 3525, 3583
Zero-point energy: 149.8 kcal/mol
Entropy at 298.15 K (vibrations below 60 cm^-1 counted as 60): 411.4 J/(mol K)
Rotational constants (GHz): 1.696, 0.577, 0.488

**c1nncn1CCC[C@H]1C[C@H]2CCSCC[C@@H]2S1, C13H21N3S2**

39
c1nncn1CCC[C@H]1C[C@H]2CCSCC[C@@H]2S1
H 1.3704 -0.4251 1.5243
N -4.1052 -3.7974 1.2571
S 3.4276 3.7104 0.3922
H 2.6082 0.9875 -0.3224
N -4.3772 -2.4437 1.2662
C -0.5793 -2.9752 -1.0329
C -0.0954 -2.1961 0.1855
H 2.1493 4.3010 2.2435
H -2.8504 -4.9667 0.0087
H -0.6918 -2.4723 1.0606
S 0.7751 -0.0986 -1.4330
C 1.5899 1.2960 -0.5661
H 0.9368 -2.4833 0.3938
C 0.4494 0.0728 1.2064
C 1.6237 2.5286 -1.4695
C -3.2598 -4.0098 0.2820
C -2.0090 -2.6558 -1.4513
H -0.2372 0.0809 2.0551
H 1.5910 2.2236 -2.5170
C 1.4612 2.3100 1.8029
C 1.9039 3.7026 1.3666
H -2.3050 -3.2792 -2.2941
H 0.7157 3.1102 -1.2994
H -0.4973 -4.0443 -0.8286
C 0.7823 1.4775 0.7237
C -0.1544 -0.6846 0.0315
C 2.8562 3.4127 -1.3036
H -2.0981 -1.6176 -1.7681
H 0.7600 2.4114 2.6364
H 0.0715 -2.7671 -1.8848
H 1.1155 4.2335 0.8316
H -3.6755 -0.8693 0.0266
H -1.1912 -0.3661 -0.0930
H 3.7144 2.9437 -1.7857
C -3.6819 -1.9116 0.2956
H 2.6846 4.3684 -1.7971
H 2.3343 1.7740 2.1824
N -2.9568 -2.8527 -0.3661
H -0.1553 1.9718 0.4403

Harmonic vibrations (cm^-1): 16, 25, 32, 55, 78, 83, 98, 139, 163, 188, 236, 252, 266, 298, 324, 344, 378, 380, 400, 446, 470, 477, 546, 555, 642, 648, 657, 680, 691, 717, 749, 797, 819, 823, 846, 849, 871, 894, 921, 956, 964, 972, 1000, 1013, 1017, 1033, 1042, 1060, 1080, 1091, 1103, 1111, 1126, 1142, 1158, 1167, 1183, 1195, 1206, 1215, 1231, 1235, 1256, 1269, 1281, 1293, 1301, 1320, 1333, 1337, 1348, 1369, 1379, 1380, 1384, 1396, 1397, 1403, 1413, 1430, 1465, 1479, 1482, 1485, 1490, 1492, 1493, 1499, 1507, 1565, 2995, 3019, 3022, 3025, 3036, 3040, 3044, 3050, 3051, 3056, 3066, 3071, 3077, 3078, 3085, 3088, 3103, 3105, 3117, 3260, 3267
Zero-point energy: 210.2 kcal/mol
Entropy at 298.15 K (vibrations below 60 cm^-1 counted as 60): 564.5 J/(mol K)
Rotational constants (GHz): 0.928, 0.140, 0.130

**CS[C@H]1c2nncnc2[C@@H]1OC(C)C, C9H13N3OS**

27
CS[C@H]1c2nncnc2[C@@H]1OC(C)C
C -0.4418 1.0577 -0.5976
H -0.6059 -2.0231 3.0197
C -0.7106 3.0462 -1.4315
C 0.7565 -1.7847 -3.7849
C -0.1954 -0.0277 2.3421
N -0.9677 2.2335 -0.3691
O 0.4931 -0.4452 1.1512
H 1.8034 -2.0209 -3.6092
N 0.4700 1.5382 -2.7572
H 1.5883 -0.9035 -1.0635
C 0.5463 -0.6915 -1.2976
H -1.2204 -0.8979 0.0624
H -0.7458 0.8910 2.1138
H -1.6504 -0.7825 3.7299
C -0.2802 -0.3419 0.0005
H -1.9272 -1.3178 2.0786
H -1.0843 4.0576 -1.3657
N -0.0633 2.7708 -2.5602
H 1.5461 1.0452 3.0058
H 0.3498 -2.4801 -4.5147
H 0.4297 0.5868 4.3010
C -1.1542 -1.1043 2.8150
H 1.4654 -0.6356 3.5505
C 0.2689 0.7291 -1.7478
C 0.8794 0.2638 3.3634
S -0.2073 -1.9953 -2.2766
H 0.6577 -0.7678 -4.1585

Harmonic vibrations (cm^-1): 27, 42, 61, 80, 107, 113, 159, 184, 211, 223, 244, 290, 304, 316, 341, 399, 436, 482, 516, 594, 664, 686, 736, 773, 803, 863, 866, 935, 936, 949, 950, 962, 964, 972, 987, 1028, 1120, 1153, 1160, 1174, 1192, 1201, 1211, 1220, 1233, 1261, 1332, 1363, 1375, 1380, 1406, 1419, 1423, 1426, 1477, 1490, 1492, 1494, 1505, 1517, 1601, 1635, 3020, 3035, 3044, 3046, 3047, 3094, 3122, 3124, 3130, 3137, 3139, 3151, 3211
Zero-point energy: 135.5 kcal/mol
Entropy at 298.15 K (vibrations below 60 cm^-1 counted as 60): 506.0 J/(mol K)
Rotational constants (GHz): 0.774, 0.472, 0.324